Computed tautomers (isolated molecules, 298.15 K, machine-learned potential, ±0.04 eV)

tautomer A,tautomer B,ΔH (A to B) (eV),ΔG (A to B) (eV)
O=S(=O)(NC1(CC2CCc3nc[nH]c3S2)CO1)C1CCOC1,O=S(=O)(NC1(CC2CCc3[nH]cnc3S2)CO1)C1CCOC1,0.031,0.019